## Computed conformers (isolated molecules, atoms numbered as in the SMILES, hydrogens last, machine-learned potential, ±0.4 kJ/mol)

### CS(=O)(=O)[C@]1(N)CC[C@@]2(NC[C@H]3CCCN3)SCC[C@@H]21

| conformer | shape | relative energy (kJ/mol) |
| --- | --- | --- |
| 1 | C1-S2-C5-N6 -56°; S2-C5-N6-H24 178°; C8-C9-N10-C11 64°; C9-N10-C11-C12 -178°; N10-C11-C12-C13 -56°; hydrogen bond N10-H···O4 2.10 Å | 0.00 |
| 2 | C1-S2-C5-N6 175°; S2-C5-N6-H24 62°; C8-C9-N10-C11 66°; C9-N10-C11-C12 161°; N10-C11-C12-C13 -62° | 1.54 |
| 3 | C1-S2-C5-N6 63°; S2-C5-N6-H24 -66°; C8-C9-N10-C11 57°; C9-N10-C11-C12 161°; N10-C11-C12-C13 -176°; hydrogen bond N10-H···O4 1.99 Å | 2.89 |
| 4 | C1-S2-C5-N6 -60°; S2-C5-N6-H24 75°; C8-C9-N10-C11 58°; C9-N10-C11-C12 169°; N10-C11-C12-C13 60°; hydrogen bond N10-H···O4 2.00 Å | 8.04 |
| 5 | C1-S2-C5-N6 176°; S2-C5-N6-H24 63°; C8-C9-N10-C11 48°; C9-N10-C11-C12 61°; N10-C11-C12-C13 67° | 10.50 |

### CO[C@H]1CCC[C@H](B(O)O)[C@H](B(O)O)C1

| conformer | shape | relative energy (kJ/mol) |
| --- | --- | --- |
| 1 | C1-O2-C3-C4 64°; C6-C7-B8-O9 -158°; C7-B8-O9-H27 4°; C7-B8-O10-H28 177°; C7-C11-B12-O13 -90°; hydrogen bond O9-H···O13 1.89 Å | 0.00 |
| 2 | C1-O2-C3-C4 64°; C6-C7-B8-O9 -168°; C7-B8-O9-H27 -179°; C7-B8-O10-H28 -3°; C7-C11-B12-O13 -141° | 6.96 |
| 3 | C1-O2-C3-C4 69°; C6-C7-B8-O9 -176°; C7-B8-O9-H27 3°; C7-B8-O10-H28 177°; C7-C11-B12-O13 -127° | 13.52 |
| 4 | C1-O2-C3-C4 155°; C6-C7-B8-O9 -170°; C7-B8-O9-H27 -178°; C7-B8-O10-H28 177°; C7-C11-B12-O13 -132° | 26.60 |
| 5 | C1-O2-C3-C4 168°; C6-C7-B8-O9 29°; C7-B8-O9-H27 178°; C7-B8-O10-H28 -175°; C7-C11-B12-O13 -140° | 28.70 |

### CO[C@H]1CCC[C@H](B(O)O)[C@@H](B(O)O)C1

| conformer | shape | relative energy (kJ/mol) |
| --- | --- | --- |
| 1 | C1-O2-C3-C4 157°; C6-C7-B8-O9 -144°; C7-B8-O9-H27 -179°; C7-B8-O10-H28 178°; C7-C11-B12-O13 -66°; hydrogen bond O13-H···O9 1.91 Å | 0.00 |
| 2 | C1-O2-C3-C4 155°; C6-C7-B8-O9 32°; C7-B8-O9-H27 177°; C7-B8-O10-H28 -175°; C7-C11-B12-O13 -147° | 8.28 |
| 3 | C1-O2-C3-C4 66°; C6-C7-B8-O9 33°; C7-B8-O9-H27 177°; C7-B8-O10-H28 -175°; C7-C11-B12-O13 -148° | 9.26 |
| 4 | C1-O2-C3-C4 157°; C6-C7-B8-O9 12°; C7-B8-O9-H27 179°; C7-B8-O10-H28 -180°; C7-C11-B12-O13 -148° | 10.33 |
| 5 | C1-O2-C3-C4 155°; C6-C7-B8-O9 -129°; C7-B8-O9-H27 -178°; C7-B8-O10-H28 180°; C7-C11-B12-O13 -169° | 20.42 |

### CO[C@H]1CCC[C@@H](B(O)O)[C@H](B(O)O)C1

| conformer | shape | relative energy (kJ/mol) |
| --- | --- | --- |
| 1 | C1-O2-C3-C4 79°; C6-C7-B8-O9 -31°; C7-B8-O9-H27 -177°; C7-B8-O10-H28 2°; C7-C11-B12-O13 -89°; hydrogen bond O10-H···O14 1.89 Å | 0.00 |
| 2 | C1-O2-C3-C4 160°; C6-C7-B8-O9 7°; C7-B8-O9-H27 -1°; C7-B8-O10-H28 -176°; C7-C11-B12-O13 -45° | 4.16 |
| 3 | C1-O2-C3-C4 160°; C6-C7-B8-O9 135°; C7-B8-O9-H27 176°; C7-B8-O10-H28 -178°; C7-C11-B12-O13 -30° | 14.69 |
| 4 | C1-O2-C3-C4 69°; C6-C7-B8-O9 -55°; C7-B8-O9-H27 179°; C7-B8-O10-H28 -179°; C7-C11-B12-O13 176° | 24.82 |
| 5 | C1-O2-C3-C4 169°; C6-C7-B8-O9 141°; C7-B8-O9-H27 177°; C7-B8-O10-H28 -177°; C7-C11-B12-O13 172° | 26.29 |

### CCC(=O)SCB(O)O

| conformer | shape | relative energy (kJ/mol) |
| --- | --- | --- |
| 1 | C1-C2-C3-O4 30°; C2-C3-S5-C6 -174°; C3-S5-C6-B7 -76°; S5-C6-B7-O8 -107°; C6-B7-O8-H17 179°; hydrogen bond O9-H···O4 1.91 Å | 0.00 |
| 2 | C1-C2-C3-O4 31°; C2-C3-S5-C6 -173°; C3-S5-C6-B7 -78°; S5-C6-B7-O8 -106°; C6-B7-O8-H17 0°; hydrogen bond O9-H···O4 1.94 Å | 13.28 |
| 3 | C1-C2-C3-O4 -1°; C2-C3-S5-C6 5°; C3-S5-C6-B7 70°; S5-C6-B7-O8 19°; C6-B7-O8-H17 -2° | 26.31 |

### C#CC/C(O)=C/C(=O)CCC(=O)O

| conformer | shape | relative energy (kJ/mol) |
| --- | --- | --- |
| 1 | C2-C3-C4-O5 -180°; C3-C4-O5-H17 -180°; C4-C6-C7-O8 0°; C6-C7-C9-C10 169°; C7-C9-C10-C11 -68°; hydrogen bond O5-H···O8 1.66 Å | 0.00 |
| 2 | C2-C3-C4-O5 -63°; C3-C4-O5-H17 -179°; C4-C6-C7-O8 1°; C6-C7-C9-C10 166°; C7-C9-C10-C11 -67°; hydrogen bond O5-H···O8 1.66 Å | 7.15 |
| 3 | C2-C3-C4-O5 -64°; C3-C4-O5-H17 179°; C4-C6-C7-O8 0°; C6-C7-C9-C10 -167°; C7-C9-C10-C11 68°; hydrogen bond O5-H···O8 1.67 Å | 7.81 |
| 4 | C2-C3-C4-O5 -69°; C3-C4-O5-H17 180°; C4-C6-C7-O8 -1°; C6-C7-C9-C10 179°; C7-C9-C10-C11 177°; hydrogen bond O5-H···O8 1.67 Å | 10.29 |